Distorted molecules, calculated forces (hartree/bohr, ±0.00018) and positions (bohr). Atoms in the order of the SMILES, hydrogens last

# NC(=O)[C@@H]1O[C@@H]1C(F)(F)F

Energy above the relaxed shape: 0.1464 hartree

atom Fx Fy Fz x y z
N1 0.0954 0.2157 0.0781 3.838 0.789 -1.159
C2 -0.1739 -0.1542 -0.0015 2.506 -0.919 -1.815
O3 0.0015 0.0024 -0.0257 3.065 -3.174 -1.754
C4 0.0056 0.0065 0.0244 -0.439 -0.188 -2.069
O5 -0.0207 -0.0182 0.0046 -1.211 2.266 -1.275
C6 0.1230 -0.0096 -0.0236 -2.638 0.201 -0.051
C7 -0.2210 -0.0283 -0.0113 -1.601 -0.362 2.637
F8 0.0597 -0.0392 -0.0129 -3.822 1.543 3.950
F9 0.0304 0.0548 -0.0143 -2.610 -2.790 3.338
F10 0.0689 0.0216 0.0173 0.439 -0.047 3.591
H11 0.0180 -0.0572 -0.0409 3.147 2.559 -0.224
H12 0.0215 0.0006 0.0076 5.608 0.303 -0.827
H13 -0.0080 -0.0013 -0.0226 -1.181 -0.855 -3.793
H14 -0.0002 0.0065 0.0211 -4.458 -0.329 -0.846

# C[Si](C)(C)C1=C[C@@H](OC(F)(F)F)C1

Energy above the relaxed shape: 0.3706 hartree

atom Fx Fy Fz x y z
C1 0.0428 -0.0378 -0.1146 5.504 -0.363 -1.809
Si2 -0.0416 0.0983 -0.0430 2.839 1.359 -1.307
C3 0.2422 -0.1438 -0.0123 3.268 4.416 0.714
C4 -0.1675 -0.2269 0.1001 1.960 2.818 -4.660
C5 -0.0925 -0.0901 0.0411 0.255 -0.355 -0.014
C6 -0.0097 0.0982 -0.0329 -0.337 -2.979 0.669
C7 0.2673 0.1645 0.2323 -3.382 -2.575 0.851
O8 -0.0913 0.0302 -0.0907 -3.291 -3.324 4.135
C9 0.1472 -0.1316 0.0109 -6.091 -3.362 4.304
F10 -0.0449 0.0004 0.0414 -6.233 -4.007 6.647
F11 -0.0537 0.1013 -0.0157 -7.320 -1.568 3.602
F12 -0.0051 0.0002 0.0120 -6.878 -5.350 2.824
C13 0.0089 -0.0749 -0.1158 -2.711 0.344 0.824
H14 0.0006 0.0535 0.0227 5.330 -2.186 -3.212
H15 0.0414 -0.0506 0.0988 6.261 -1.243 -0.397
H16 -0.0141 -0.0104 -0.0083 7.077 0.921 -2.388
H17 -0.2162 0.0941 0.0080 1.682 4.962 0.645
H18 -0.0120 0.0268 0.0103 3.977 3.207 2.279
H19 -0.0136 0.0060 0.0042 4.880 5.424 -0.105
H20 0.1562 0.1547 -0.1199 2.885 3.918 -5.511
H21 0.0248 0.0450 0.0403 1.274 1.080 -6.168
H22 -0.0202 0.0075 0.0088 0.193 3.773 -4.478
H23 -0.0039 -0.0149 -0.0042 1.013 -4.413 1.153
H24 -0.1352 -0.1775 -0.1382 -4.041 -3.808 -0.039
H25 -0.0167 0.0332 0.0499 -2.575 0.944 2.632
H26 0.0066 0.0447 0.0148 -4.010 0.729 -0.758

# O=C(Cc1ccccc1)/N=C/CCl

Energy above the relaxed shape: 0.0585 hartree

atom Fx Fy Fz x y z
O1 0.0077 -0.0121 -0.0129 4.320 -1.593 -3.953
C2 -0.0186 0.0230 0.0062 3.766 -1.097 -1.817
C3 0.0332 0.0406 -0.0326 3.436 1.579 -0.862
C4 0.0807 -0.0111 -0.0105 0.620 2.248 -0.558
C5 -0.1330 0.0256 -0.0375 -0.150 2.429 1.838
C6 0.0172 -0.0018 -0.0745 -2.792 2.909 2.209
C7 0.0244 0.0004 0.0415 -4.432 3.237 0.110
C8 -0.0794 0.0031 -0.0781 -3.335 3.148 -2.225
C9 0.0419 -0.0086 -0.0374 -0.893 2.617 -2.633
N10 0.0206 0.0003 0.0042 3.215 -2.855 0.047
C11 -0.0015 0.0005 -0.0392 1.058 -3.800 0.339
C12 -0.0818 -0.0123 -0.0071 0.758 -5.782 2.184
Cl13 0.0054 -0.0052 -0.0023 -1.897 -4.731 4.176
H14 -0.0217 -0.0316 0.0243 4.392 2.968 -2.338
H15 -0.0197 -0.0034 -0.0041 4.655 1.860 0.832
H16 0.0664 -0.0173 0.0787 0.749 2.151 3.413
H17 -0.0206 0.0014 0.0610 -3.604 2.832 3.927
H18 -0.0004 -0.0009 -0.0003 -6.423 3.578 0.374
H19 0.0323 0.0020 0.0431 -4.689 3.262 -4.035
H20 -0.0160 0.0035 0.0298 -0.026 2.428 -4.594
H21 0.0062 0.0002 0.0140 -0.508 -3.429 -1.019
H22 0.0528 -0.0048 0.0343 2.190 -6.079 3.401
H23 0.0039 0.0085 -0.0005 0.093 -7.581 1.380

# CC(=O)C1=C[C@@H](S)C1

Energy above the relaxed shape: 0.1775 hartree

atom Fx Fy Fz x y z
C1 0.0178 0.0237 -0.0759 3.472 -3.512 0.140
C2 -0.0908 -0.0270 -0.0065 1.105 -2.785 -1.048
O3 0.0394 0.0024 0.0067 -0.263 -4.106 -2.462
C4 -0.0189 0.0974 0.0556 -0.260 -0.568 -0.239
C5 0.0968 -0.1603 -0.0904 0.163 1.621 1.623
C6 -0.2118 0.1321 0.0071 -2.130 2.333 1.409
S7 0.0493 -0.0233 -0.0496 -2.406 6.192 0.193
C8 0.1442 0.0371 0.0162 -3.245 0.539 -0.757
H9 0.0086 0.0014 0.0115 4.182 -5.118 -0.932
H10 0.0227 -0.0077 -0.0044 4.438 -1.725 -0.274
H11 -0.0083 -0.0144 0.0589 3.541 -3.504 2.053
H12 0.0410 0.0203 0.0354 1.767 1.888 2.624
H13 0.0283 -0.0382 -0.0466 -3.363 3.218 3.246
H14 -0.0438 0.0037 0.0532 -0.451 5.970 -2.175
H15 -0.0640 -0.0543 0.0205 -4.573 -0.579 -0.074
H16 -0.0104 0.0071 0.0084 -3.286 1.184 -2.706

# C[C@@H](C#N)c1ccc(C(F)(F)F)cc1

Energy above the relaxed shape: 0.0548 hartree

atom Fx Fy Fz x y z
C1 0.0451 -0.0093 -0.0297 -5.579 -0.521 1.552
C2 -0.0136 -0.0115 -0.0566 -3.414 -2.372 0.791
C3 -0.0018 0.0137 0.0186 -4.247 -3.856 -1.539
N4 0.0026 0.0001 0.0001 -5.047 -4.916 -3.277
C5 0.0039 0.0253 0.0200 -0.910 -1.124 0.169
C6 -0.0948 -0.0580 -0.0656 0.602 -0.468 2.399
C7 0.1423 0.0878 -0.0146 2.691 0.699 2.014
C8 -0.0706 -0.0669 -0.0130 3.578 1.632 -0.434
C9 -0.0512 0.0456 -0.0632 6.051 2.880 -0.724
F10 -0.0061 -0.0183 -0.0042 6.913 3.024 -3.138
F11 -0.0039 0.0282 0.0191 5.794 5.307 -0.149
F12 0.0691 -0.0410 0.0559 7.743 1.965 0.603
C13 0.0678 0.0562 0.0082 2.013 0.878 -2.573
C14 -0.0302 -0.0336 0.0663 -0.230 -0.290 -2.310
H15 0.0041 0.0217 0.0290 -4.919 0.281 3.224
H16 -0.0345 -0.0172 0.0051 -7.204 -1.559 1.878
H17 -0.0016 0.0001 0.0017 -5.827 0.887 0.079
H18 0.0022 -0.0032 0.0172 -3.142 -3.853 2.139
H19 -0.0046 -0.0047 0.0274 -0.014 -1.249 4.104
H20 -0.0205 -0.0081 -0.0132 4.058 1.174 3.582
H21 0.0002 -0.0042 0.0066 2.603 1.523 -4.446
H22 -0.0037 -0.0027 -0.0153 -1.500 -0.712 -3.801

# CS(=O)(=O)CC(=S)OCCl

Energy above the relaxed shape: 0.0282 hartree

atom Fx Fy Fz x y z
C1 0.0227 0.0257 0.0071 3.393 2.581 -2.074
S2 -0.0243 -0.0096 -0.0510 2.223 -0.408 -2.514
O3 0.0083 -0.0181 0.0211 3.262 -1.941 -0.593
O4 -0.0009 0.0125 0.0297 2.447 -1.169 -5.155
C5 0.0284 -0.0064 0.0161 -1.179 -0.083 -1.967
C6 0.0051 0.1041 -0.0558 -1.670 0.082 0.859
S7 0.0038 -0.0002 0.0051 -1.741 2.836 2.263
O8 -0.0004 -0.0870 -0.0289 -2.212 -2.004 1.783
C9 -0.0180 0.0510 0.0691 -2.523 -2.338 4.227
Cl10 -0.0173 0.0025 0.0013 -5.690 -1.875 5.136
H11 0.0040 -0.0044 -0.0096 2.988 3.194 -0.123
H12 -0.0073 -0.0010 -0.0043 2.662 3.957 -3.393
H13 -0.0106 -0.0024 0.0063 5.452 2.463 -2.436
H14 -0.0092 -0.0140 -0.0091 -1.810 -1.872 -2.637
H15 -0.0054 0.0048 0.0055 -1.798 1.447 -3.166
H16 0.0043 0.0001 -0.0079 -1.498 -0.980 5.394
H17 0.0168 -0.0576 0.0050 -2.131 -4.109 4.828

# C=C[C@@H](CC(=O)O)C[C@H](C=C)[C@H]1CO1

Energy above the relaxed shape: 0.1949 hartree

atom Fx Fy Fz x y z
C1 -0.0614 0.0329 0.0639 -3.148 2.219 2.673
C2 0.0212 0.0103 -0.0367 -2.224 2.562 0.442
C3 -0.0146 0.0254 0.0655 -1.537 0.529 -1.445
C4 0.0950 0.0341 -0.1092 -2.804 1.008 -3.806
C5 -0.0918 0.1075 0.0014 -5.420 1.309 -3.821
O6 0.0393 -0.0759 0.0066 -6.587 3.398 -4.257
O7 -0.0874 -0.0148 -0.0018 -6.610 -0.668 -2.992
C8 0.0202 0.0014 -0.0655 1.258 0.364 -1.587
C9 0.0539 -0.0431 0.0024 2.596 -0.562 0.664
C10 -0.0990 -0.1208 -0.0972 5.600 -0.286 0.367
C11 0.1104 -0.0118 -0.0239 6.984 1.042 1.780
C12 0.0065 0.1770 -0.2092 1.868 -3.540 1.481
C13 0.0451 -0.1166 0.3233 1.877 -3.903 3.795
O14 -0.0430 0.0036 -0.0266 -0.460 -3.609 2.822
H15 0.0259 -0.0388 -0.0293 -3.908 3.929 3.932
H16 0.0076 -0.0101 0.0086 -3.972 0.434 3.174
H17 0.0075 0.0170 -0.0073 -1.852 4.446 -0.139
H18 0.0011 -0.0328 0.0077 -2.434 -1.046 -0.616
H19 -0.0187 -0.0446 0.0238 -1.957 2.909 -4.789
H20 -0.0094 0.0189 0.0163 -2.256 -0.567 -5.197
H21 0.0638 -0.0145 0.0069 -8.559 -0.193 -3.120
H22 0.0055 0.0103 0.0144 1.603 -0.951 -3.245
H23 -0.0139 -0.0245 0.0116 2.099 2.258 -2.254
H24 -0.0232 0.0124 0.0346 2.398 0.712 2.156
H25 -0.0047 0.0574 0.0467 6.256 -1.916 -1.286
H26 -0.0278 0.0439 0.0574 6.563 2.023 3.324
H27 -0.0118 0.0097 0.0078 9.029 0.807 1.375
H28 0.0074 -0.0492 -0.0411 2.224 -4.640 -0.031
H29 -0.0033 -0.0153 -0.0401 2.431 -2.624 5.497
H30 -0.0003 0.0512 -0.0110 2.156 -6.091 4.480

# Nc1ccc([C@H]2N[C@H]2c2ccc(N)cc2)cc1

Energy above the relaxed shape: 0.3181 hartree

atom Fx Fy Fz x y z
N1 -0.1412 -0.0540 0.1380 5.289 5.073 -4.657
C2 0.0105 0.0542 0.0307 3.236 3.299 -4.353
C3 -0.0222 -0.1236 -0.0382 3.624 0.887 -5.073
C4 0.0617 0.0768 0.0404 1.543 -1.016 -5.047
C5 0.0424 -0.2471 -0.1257 -0.584 -0.102 -3.541
C6 -0.0638 -0.0414 0.0396 -2.389 -2.170 -3.451
N7 0.0969 -0.0142 -0.0119 -1.886 -4.727 -2.320
C8 -0.1293 -0.0400 -0.0410 -3.138 -2.981 -0.768
C9 -0.1376 -0.0272 0.0065 -2.275 -1.970 1.531
C10 0.2183 0.0313 0.1221 0.038 -1.593 1.765
C11 -0.0292 0.0204 -0.0488 0.995 -0.908 4.424
C12 0.1640 -0.0035 0.0107 -0.751 -0.155 6.374
N13 0.1698 0.0201 -0.1928 0.350 0.746 8.819
C14 -0.1340 -0.0155 -0.0110 -3.105 -0.703 5.950
C15 0.1945 0.0704 0.0758 -3.973 -1.789 3.544
C16 0.0673 0.2315 0.0543 -1.154 2.034 -2.907
C17 -0.0422 0.0254 -0.0125 0.997 3.919 -3.000
H18 0.1313 -0.0379 -0.1236 6.512 4.813 -5.726
H19 -0.0246 0.0887 -0.0011 4.581 6.673 -4.654
H20 -0.0186 0.0238 0.0039 5.463 0.056 -5.764
H21 -0.0122 0.0267 0.0080 1.943 -3.027 -5.603
H22 0.0168 0.0180 0.0037 -3.963 -2.512 -4.797
H23 -0.0662 0.0092 -0.0090 0.215 -4.931 -1.875
H24 0.0643 0.0269 -0.0076 -5.441 -3.758 -0.532
H25 -0.0178 0.0143 0.0019 1.594 -2.263 0.529
H26 0.0009 -0.0068 -0.0003 2.974 -0.432 4.660
H27 -0.0903 -0.0002 -0.0078 2.483 0.565 9.123
H28 -0.1261 -0.0310 0.1612 -0.825 0.498 9.921
H29 0.0163 -0.0184 -0.0346 -4.490 -0.125 7.561
H30 -0.1864 -0.0287 -0.0266 -5.666 -1.992 3.290
H31 -0.0343 0.0028 0.0156 -2.695 2.671 -1.894
H32 0.0209 -0.0511 -0.0198 0.481 6.004 -2.262